Calculated conformers of COc1cc2nc[nH]c2c(Cl)c1N[C@H](C(C)=O)N(C)C (gas phase, atoms numbered as in the SMILES, hydrogens last, ±0.1 kcal/mol):

conformer: shape, relative energy (kcal/mol)
- 1: C1-O2-C3-C4 8°; C10-C12-N13-C14 -62°; C12-N13-C14-C15 -80°; N13-C14-C15-C16 159°; N13-C14-N18-C19 -72°, 0.00
- 2: C1-O2-C3-C4 14°; C10-C12-N13-C14 -60°; C12-N13-C14-C15 -78°; N13-C14-C15-C16 176°; N13-C14-N18-C19 -69°, 0.12
- 3: C1-O2-C3-C4 -3°; C10-C12-N13-C14 -120°; C12-N13-C14-C15 -132°; N13-C14-C15-C16 -177°; N13-C14-N18-C19 -71°; hydrogen bond N13-H···O17 2.06 Å, 0.55
- 4: C1-O2-C3-C4 -3°; C10-C12-N13-C14 -123°; C12-N13-C14-C15 -116°; N13-C14-C15-C16 164°; N13-C14-N18-C19 -71°; hydrogen bond N13-H···O17 2.14 Å, 0.73
- 5: C1-O2-C3-C4 -1°; C10-C12-N13-C14 69°; C12-N13-C14-C15 -175°; N13-C14-C15-C16 -23°; N13-C14-N18-C19 74°, 2.17